**Enthalpies of homolysis (calculated, gas phase, 298.15 K, ±2 kJ/mol)**

**CN(C[N+](=O)[O-])C(=O)CS(C)(=O)=O**

bond	radicals formed	enthalpy of homolysis (kJ/mol)
C-N	[CH3] + CS(=O)(=O)CC(=O)[N]C[N+](=O)[O-]	396
C-N	C[N]C(=O)CS(C)(=O)=O + [CH2][N+](=O)[O-]	381
C-N	C[N]C[N+](=O)[O-] + CS(=O)(=O)C[C]=O	408
C-C	CN([C]=O)C[N+](=O)[O-] + [CH2]S(C)(=O)=O	374
C-S	[CH2]C(=O)N(C)C[N+](=O)[O-] + C[S](=O)=O	282
C-S	CN(C[N+](=O)[O-])C(=O)C[S](=O)=O + [CH3]	313
C-H	[CH2]N(C[N+](=O)[O-])C(=O)CS(C)(=O)=O + [H]	400
C-H	CN([CH][N+](=O)[O-])C(=O)CS(C)(=O)=O + [H]	408
C-H	CN(C[N+](=O)[O-])C(=O)[CH]S(C)(=O)=O + [H]	424
C-H	[CH2]S(=O)(=O)CC(=O)N(C)C[N+](=O)[O-] + [H]	438
C-N	[CH2]N(C)C(=O)CS(C)(=O)=O + O=[N+][O-]	227

**CN(C[N+](=O)[O-])C(=O)C[N+](=O)[O-]**

bond	radicals formed	enthalpy of homolysis (kJ/mol)
C-N	[CH3] + O=C(C[N+](=O)[O-])[N]C[N+](=O)[O-]	390
C-N	C[N]C(=O)C[N+](=O)[O-] + [CH2][N+](=O)[O-]	378
C-N	C[N]C[N+](=O)[O-] + O=[C]C[N+](=O)[O-]	394
C-C	CN([C]=O)C[N+](=O)[O-] + [CH2][N+](=O)[O-]	343
C-H	[CH2]N(C[N+](=O)[O-])C(=O)C[N+](=O)[O-] + [H]	403
C-H	CN([CH][N+](=O)[O-])C(=O)C[N+](=O)[O-] + [H]	397
C-H	CN(C[N+](=O)[O-])C(=O)[CH][N+](=O)[O-] + [H]	408
C-N	[CH2]N(C)C(=O)C[N+](=O)[O-] + O=[N+][O-]	225
C-N	[CH2]C(=O)N(C)C[N+](=O)[O-] + O=[N+][O-]	217

**CN(C[N+](=O)[O-])C(=O)Cc1ccccc1**

bond	radicals formed	enthalpy of homolysis (kJ/mol)
C-N	[CH3] + O=C(Cc1ccccc1)[N]C[N+](=O)[O-]	389
C-N	C[N]C(=O)Cc1ccccc1 + [CH2][N+](=O)[O-]	383
C-N	C[N]C[N+](=O)[O-] + O=[C]Cc1ccccc1	399
C-C	CN([C]=O)C[N+](=O)[O-] + [CH2]c1ccccc1	318
C-C	[CH2]C(=O)N(C)C[N+](=O)[O-] + [c]1ccccc1	417
C-H	[CH2]N(C[N+](=O)[O-])C(=O)Cc1ccccc1 + [H]	399
C-H	CN([CH][N+](=O)[O-])C(=O)Cc1ccccc1 + [H]	393
C-H	CN(C[N+](=O)[O-])C(=O)[CH]c1ccccc1 + [H]	361
C-H	CN(C[N+](=O)[O-])C(=O)Cc1[c]cccc1 + [H]	476
C-H	CN(C[N+](=O)[O-])C(=O)Cc1c[c]ccc1 + [H]	473
C-H	CN(C[N+](=O)[O-])C(=O)Cc1cc[c]cc1 + [H]	473
C-N	[CH2]N(C)C(=O)Cc1ccccc1 + O=[N+][O-]	231

**CN(C[SiH3])C(=O)CS(C)=O**

bond	radicals formed	enthalpy of homolysis (kJ/mol)
C-N	[CH3] + CS(=O)CC(=O)[N]C[SiH3]	355
C-N	C[N]C(=O)CS(C)=O + [CH2][SiH3]	356
C-Si	[CH2]N(C)C(=O)CS(C)=O + [SiH3]	320
C-N	C[N]C[SiH3] + CS(=O)C[C]=O	381
C-C	CN([C]=O)C[SiH3] + [CH2]S(C)=O	364
C-S	[CH2]C(=O)N(C)C[SiH3] + C[S]=O	219
C-S	CN(C[SiH3])C(=O)C[S]=O + [CH3]	237
C-H	[CH2]N(C[SiH3])C(=O)CS(C)=O + [H]	390
C-H	CN([CH][SiH3])C(=O)CS(C)=O + [H]	373
Si-H	CN(C[SiH2])C(=O)CS(C)=O + [H]	386
C-H	CN(C[SiH3])C(=O)[CH]S(C)=O + [H]	407
C-H	[CH2]S(=O)CC(=O)N(C)C[SiH3] + [H]	427

**CN(C[Si](C)(C)C)C(=O)CN**

bond	radicals formed	enthalpy of homolysis (kJ/mol)
C-N	[CH3] + C[Si](C)(C)C[N]C(=O)CN	342
C-N	C[N]C(=O)CN + [CH2][Si](C)(C)C	356
C-Si	[CH2]N(C)C(=O)CN + C[Si](C)C	337
C-Si	CN(C[Si](C)C)C(=O)CN + [CH3]	386
C-N	C[N]C[Si](C)(C)C + NC[C]=O	364
C-C	CN([C]=O)C[Si](C)(C)C + [CH2]N	329
C-N	[CH2]C(=O)N(C)C[Si](C)(C)C + [NH2]	347
C-H	[CH2]N(C[Si](C)(C)C)C(=O)CN + [H]	381
C-H	CN([CH][Si](C)(C)C)C(=O)CN + [H]	368
C-H	[CH2][Si](C)(C)CN(C)C(=O)CN + [H]	422
C-H	CN(C[Si](C)(C)C)C(=O)[CH]N + [H]	340
N-H	CN(C[Si](C)(C)C)C(=O)C[NH] + [H]	418

**CN(Cc1ccc(Cl)cc1)C(=O)CBr**

bond	radicals formed	enthalpy of homolysis (kJ/mol)
C-N	[CH3] + O=C(CBr)[N]Cc1ccc(Cl)cc1	377
C-N	C[N]C(=O)CBr + [CH2]c1ccc(Cl)cc1	326
C-C	[CH2]N(C)C(=O)CBr + Clc1cc[c]cc1	404
C-Cl	CN(Cc1cc[c]cc1)C(=O)CBr + [Cl]	406
C-N	C[N]Cc1ccc(Cl)cc1 + O=[C]CBr	382
C-C	CN([C]=O)Cc1ccc(Cl)cc1 + [CH2]Br	349
C-Br	[CH2]C(=O)N(C)Cc1ccc(Cl)cc1 + [Br]	274
C-H	[CH2]N(Cc1ccc(Cl)cc1)C(=O)CBr + [H]	390
C-H	CN([CH]c1ccc(Cl)cc1)C(=O)CBr + [H]	360
C-H	CN(Cc1[c]cc(Cl)cc1)C(=O)CBr + [H]	472
C-H	CN(Cc1c[c]c(Cl)cc1)C(=O)CBr + [H]	479
C-H	CN(Cc1ccc(Cl)cc1)C(=O)[CH]Br + [H]	399